**Enthalpies of homolysis (computed, gas phase, 298.15 K, from a machine-learned potential, ±0.02 eV)**

O=C(O)c1nnc(F)s1

| bond | radicals formed | enthalpy of homolysis (eV) |
| --- | --- | --- |
| C-O | O=[C]c1nnc(F)s1 + [OH] | 4.781 |
| C-C | O=[C]O + Fc1nn[c]s1 | 4.520 |
| C-F | O=C(O)c1nn[c]s1 + [F] | 5.364 |
| O-H | [O]C(=O)c1nnc(F)s1 + [H] | 4.935 |

CCOCC(C)(C)C

| bond | radicals formed | enthalpy of homolysis (eV) |
| --- | --- | --- |
| C-C | [CH3] + [CH2]OCC(C)(C)C | 3.784 |
| C-O | [CH2]C + CC(C)(C)C[O] | 3.697 |
| C-O | CC[O] + [CH2]C(C)(C)C | 3.781 |
| C-C | [CH2]OCC + C[C](C)C | 3.667 |
| C-C | CCOC[C](C)C + [CH3] | 3.845 |
| C-H | [CH2]COCC(C)(C)C + [H] | 4.445 |
| C-H | C[CH]OCC(C)(C)C + [H] | 4.118 |
| C-H | CCO[CH]C(C)(C)C + [H] | 4.157 |
| C-H | [CH2]C(C)(C)COCC + [H] | 4.445 |

CC(=O)NC=CCC=O

| bond | radicals formed | enthalpy of homolysis (eV) |
| --- | --- | --- |
| C-C | [CH3] + O=[C]NC=CCC=O | 3.909 |
| C-N | C[C]=O + [NH]C=CCC=O | 3.598 |
| C-N | CC([NH])=O + [CH]=CCC=O | 4.882 |
| C-C | [CH]=CNC(C)=O + [CH2]C=O | 4.207 |
| C-C | [CH2]C=CNC(C)=O + [CH]=O | 2.971 |
| C-H | [CH2]C(=O)NC=CCC=O + [H] | 4.243 |
| N-H | CC(=O)[N]C=CCC=O + [H] | 4.139 |
| C-H | CC(=O)N[C]=CCC=O + [H] | 4.853 |
| C-H | CC(=O)NC=[C]CC=O + [H] | 4.832 |
| C-H | CC(=O)NC=C[CH]C=O + [H] | 3.204 |
| C-H | CC(=O)NC=CC[C]=O + [H] | 3.925 |